# Reaction enthalpies from bond strengths (computed, gas phase, 298.15 K, bond dissociation enthalpies in kcal/mol, from a machine-learned potential, ±0.5 kcal/mol)

CC(=O)C=CBr + methane, C -> CC(=O)C(C)=CBr + hydrogen, [H][H]; broken C-H in CC(=O)C=CBr 109.2, C-H in methane, C 104.7; formed C-C in CC(=O)C(C)=CBr 101.5, H-H in hydrogen, [H][H] 104.1; ΔH 213.9 - 205.6 = 8.3 kcal/mol

CC(=O)C=CCCO + methane, C -> CCCC=CC(C)=O + water, O; broken C-O in CC(=O)C=CCCO 95.1, C-H in methane, C 104.7; formed C-C in CCCC=CC(C)=O 90.2, O-H in water, O 118.6; ΔH 199.8 - 208.8 = -9.0 kcal/mol